**Computed bond strengths (isolated molecules, 298.15 K, some bonds left out, ±0.02 eV)**

CNC[Si](C)(CC=O)n1ncc(OC2(N)CCCC(C=O)CS2)n1

bond: radicals formed, bond dissociation enthalpy (eV)
C-N: [CH3] + C[Si](C[NH])(CC=O)n1ncc(OC2(N)CCCC(C=O)CS2)n1, 3.460
C-N: C[NH] + [CH2][Si](C)(CC=O)n1ncc(OC2(N)CCCC(C=O)CS2)n1, 3.510
C-Si: [CH2]NC + C[Si](CC=O)n1ncc(OC2(N)CCCC(C=O)CS2)n1, 3.673
C-Si: CNC[Si](CC=O)n1ncc(OC2(N)CCCC(C=O)CS2)n1 + [CH3], 4.138
C-Si: CNC[Si](C)n1ncc(OC2(N)CCCC(C=O)CS2)n1 + [CH2]C=O, 3.929
C-C: [CH2][Si](C)(CNC)n1ncc(OC2(N)CCCC(C=O)CS2)n1 + [CH]=O, 3.762
N-Si: CNC[Si](C)CC=O + NC1(OC2=N[N]N=C2)CCCC(C=O)CS1, 4.669
C-O: CNC[Si](C)(CC=O)n1ncc([O])n1 + N[C]1CCCC(C=O)CS1, 2.791
C-N: CNC[Si](C)(CC=O)n1ncc(O[C]2CCCC(C=O)CS2)n1 + [NH2], 3.861
C-C: CNC[Si](C)(CC=O)n1ncc(OC2(N)CCC[CH]CS2)n1 + [CH]=O, 3.460
C-H: [CH2]NC[Si](C)(CC=O)n1ncc(OC2(N)CCCC(C=O)CS2)n1 + [H], 4.204
N-H: C[N]C[Si](C)(CC=O)n1ncc(OC2(N)CCCC(C=O)CS2)n1 + [H], 4.093
C-H: CN[CH][Si](C)(CC=O)n1ncc(OC2(N)CCCC(C=O)CS2)n1 + [H], 3.649
C-H: [CH2][Si](CC=O)(CNC)n1ncc(OC2(N)CCCC(C=O)CS2)n1 + [H], 4.425
C-H: CNC[Si](C)([CH]C=O)n1ncc(OC2(N)CCCC(C=O)CS2)n1 + [H], 4.191
C-H: CNC[Si](C)(C[C]=O)n1ncc(OC2(N)CCCC(C=O)CS2)n1 + [H], 3.935
C-H: CNC[Si](C)(CC=O)n1n[c]c(OC2(N)CCCC(C=O)CS2)n1 + [H], 5.198
N-H: CNC[Si](C)(CC=O)n1ncc(OC2([NH])CCCC(C=O)CS2)n1 + [H], 4.664
C-H: CNC[Si](C)(CC=O)n1ncc(OC2(N)[CH]CCC(C=O)CS2)n1 + [H], 4.275
C-H: CNC[Si](C)(CC=O)n1ncc(OC2(N)C[CH]CC(C=O)CS2)n1 + [H], 4.218
C-H: CNC[Si](C)(CC=O)n1ncc(OC2(N)CC[CH]C(C=O)CS2)n1 + [H], 4.202
C-H: CNC[Si](C)(CC=O)n1ncc(OC2(N)CCC[C](C=O)CS2)n1 + [H], 3.662
C-H: CNC[Si](C)(CC=O)n1ncc(OC2(N)CCCC([C]=O)CS2)n1 + [H], 3.857
C-H: CNC[Si](C)(CC=O)n1ncc(OC2(N)CCCC(C=O)[CH]S2)n1 + [H], 4.019

CNCc1cc(N)c(C=NO)c(C)c1N(C)C(C)(N)OC

C-N: [CH3] + COC(C)(N)N(C)c1c(C[NH])cc(N)c(C=NO)c1C, 3.488
C-N: C[NH] + [CH2]c1cc(N)c(C=NO)c(C)c1N(C)C(C)(N)OC, 3.119
C-C: [CH2]NC + COC(C)(N)N(C)c1[c]cc(N)c(C=NO)c1C, 4.045
C-N: CNCc1c[c]c(C=NO)c(C)c1N(C)C(C)(N)OC + [NH2], 4.627
C-C: CNCc1cc(N)[c]c(C)c1N(C)C(C)(N)OC + [CH]=NO, 4.907
N-O: CNCc1cc(N)c(C=[N])c(C)c1N(C)C(C)(N)OC + [OH], 2.674
C-C: CNCc1cc(N)c(C=NO)[c]c1N(C)C(C)(N)OC + [CH3], 4.248
C-N: CNCc1[c]c(C)c(C=NO)c(N)c1 + C[N]C(C)(N)OC, 3.915
C-N: CNCc1cc(N)c(C=NO)c(C)c1[N]C(C)(N)OC + [CH3], 3.045
C-N: C[N]c1c(CNC)cc(N)c(C=NO)c1C + CO[C](C)N, 2.940
C-C: CNCc1cc(N)c(C=NO)c(C)c1N(C)[C](N)OC + [CH3], 3.571
C-N: CNCc1cc(N)c(C=NO)c(C)c1N(C)[C](C)OC + [NH2], 3.707
C-O: CNCc1cc(N)c(C=NO)c(C)c1N(C)[C](C)N + C[O], 3.500
C-O: CNCc1cc(N)c(C=NO)c(C)c1N(C)C(C)(N)[O] + [CH3], 3.428
C-H: [CH2]NCc1cc(N)c(C=NO)c(C)c1N(C)C(C)(N)OC + [H], 3.964
N-H: C[N]Cc1cc(N)c(C=NO)c(C)c1N(C)C(C)(N)OC + [H], 4.153
C-H: CN[CH]c1cc(N)c(C=NO)c(C)c1N(C)C(C)(N)OC + [H], 3.418
C-H: CNCc1[c]c(N)c(C=NO)c(C)c1N(C)C(C)(N)OC + [H], 4.881
N-H: CNCc1cc([NH])c(C=NO)c(C)c1N(C)C(C)(N)OC + [H], 4.074
O-H: CNCc1cc(N)c(C=N[O])c(C)c1N(C)C(C)(N)OC + [H], 3.634
C-H: [CH2]c1c(C=NO)c(N)cc(CNC)c1N(C)C(C)(N)OC + [H], 3.920
C-H: [CH2]N(c1c(CNC)cc(N)c(C=NO)c1C)C(C)(N)OC + [H], 3.890
C-H: [CH2]C(N)(OC)N(C)c1c(CNC)cc(N)c(C=NO)c1C + [H], 4.437
N-H: CNCc1cc(N)c(C=NO)c(C)c1N(C)C(C)([NH])OC + [H], 4.463
C-H: [CH2]OC(C)(N)N(C)c1c(CNC)cc(N)c(C=NO)c1C + [H], 4.086

CNCc1ccno1

C-N: [CH3] + [NH]Cc1ccno1, 3.567
C-N: C[NH] + [CH2]c1ccno1, 3.024
C-C: [CH2]NC + [c]1ccno1, 4.482
C-H: [CH2]NCc1ccno1 + [H], 4.053
N-H: C[N]Cc1ccno1 + [H], 4.104
C-H: CN[CH]c1ccno1 + [H], 3.501
C-H: CNCc1[c]cno1 + [H], 5.261
C-H: CNCc1c[c]no1 + [H], 5.055

CNCc1cnco1

C-N: [CH3] + [NH]Cc1cnco1, 3.622
C-N: C[NH] + [CH2]c1cnco1, 2.956
C-C: [CH2]NC + [c]1cnco1, 4.581
C-H: [CH2]NCc1cnco1 + [H], 4.063
N-H: C[N]Cc1cnco1 + [H], 4.151
C-H: CN[CH]c1cnco1 + [H], 3.525
C-H: CNCc1[c]nco1 + [H], 5.167
C-H: CNCc1cn[c]o1 + [H], 5.141

CNCc1ncns1

C-N: [CH3] + [NH]Cc1ncns1, 3.571
C-N: C[NH] + [CH2]c1ncns1, 3.132
C-C: [CH2]NC + [c]1ncns1, 4.281
C-H: [CH2]NCc1ncns1 + [H], 4.097
N-H: C[N]Cc1ncns1 + [H], 4.096
C-H: CNCc1n[c]ns1 + [H], 4.902

CNCc1ncsn1

C-N: [CH3] + [NH]Cc1ncsn1, 3.574
C-N: C[NH] + [CH2]c1ncsn1, 3.169
C-C: [CH2]NC + [c]1ncsn1, 4.304
C-H: [CH2]NCc1ncsn1 + [H], 4.038
N-H: C[N]Cc1ncsn1 + [H], 4.180
C-H: CN[CH]c1ncsn1 + [H], 3.376
C-H: CNCc1n[c]sn1 + [H], 4.871

CNCc1nnc(S)[nH]1

C-N: [CH3] + [NH]Cc1nnc(S)[nH]1, 3.566
C-N: C[NH] + [CH2]c1nnc(S)[nH]1, 3.185
C-C: [CH2]NC + Sc1nn[c][nH]1, 4.579
C-S: CNCc1nn[c][nH]1 + [SH], 4.032
C-H: [CH2]NCc1nnc(S)[nH]1 + [H], 4.082
N-H: C[N]Cc1nnc(S)[nH]1 + [H], 4.098
C-H: CN[CH]c1nnc(S)[nH]1 + [H], 3.698
S-H: CNCc1nnc([S])[nH]1 + [H], 3.410
N-H: CNCC1=NN=C(S)[N]1 + [H], 4.031

CNCc1nnc[nH]1

C-N: [CH3] + [NH]Cc1nnc[nH]1, 3.555
C-N: C[NH] + [CH2]c1nnc[nH]1, 3.218
C-C: [CH2]NC + [c]1nnc[nH]1, 4.574
C-H: [CH2]NCc1nnc[nH]1 + [H], 4.081
N-H: C[N]Cc1nnc[nH]1 + [H], 4.091
C-H: CN[CH]c1nnc[nH]1 + [H], 3.719
C-H: CNCc1nn[c][nH]1 + [H], 5.130
N-H: CNCC1=NN=C[N]1 + [H], 4.450